# Calculated reaction energies (gas phase, 298.15 K, ±3 kJ/mol)

reaction                                                        type                           heat of reaction (kJ/mol)  Gibbs energy of reaction (kJ/mol)
CC(=O)CCC(Br)c1cccs1 + hydrogen, [H][H] -> CC(O)CCC(Br)c1cccs1  hydrogenation of the C=O bond  -51.5                      -11.6